Deprotonation enthalpies, calculated (gas phase, 298.15 K, ±0.5 kcal/mol)

CC(C)COC(=O)C(O)[N+](=O)[O-]

{"ion_formed": "CC(C)COC(=O)[C-](O)[N+](=O)[O-]", "atom": "C", "deprotonation_enthalpy_kcal_per_mol": 338.4}

CC(O)C(=O)OCC(C)(C)C

{"ion_formed": "CC([O-])C(=O)OCC(C)(C)C", "atom": "O", "deprotonation_enthalpy_kcal_per_mol": 366.3}
{"ion_formed": "C[C-](O)C(=O)OCC(C)(C)C", "atom": "C", "deprotonation_enthalpy_kcal_per_mol": 369.4}

CC(O)C(=O)OCC(N)=O

{"ion_formed": "CC([O-])C(=O)OCC(N)=O", "atom": "O", "deprotonation_enthalpy_kcal_per_mol": 345.9}
{"ion_formed": "CC(O)C(=O)OCC([NH-])=O", "atom": "N", "deprotonation_enthalpy_kcal_per_mol": 348.6}
{"ion_formed": "C[C-](O)C(=O)OCC(N)=O", "atom": "C", "deprotonation_enthalpy_kcal_per_mol": 354.6}
{"ion_formed": "CC(O)C(=O)O[CH-]C(N)=O", "atom": "C", "deprotonation_enthalpy_kcal_per_mol": 363.5}

CC(O)C(=O)OCC1CC1

{"ion_formed": "C[C-](O)C(=O)OCC1CC1", "atom": "C", "deprotonation_enthalpy_kcal_per_mol": 369.8}
{"ion_formed": "CC([O-])C(=O)OCC1CC1", "atom": "O", "deprotonation_enthalpy_kcal_per_mol": 370.5}

CC(O)C(=O)OCCO

{"ion_formed": "C[C-](O)C(=O)OCCO", "atom": "C", "deprotonation_enthalpy_kcal_per_mol": 358.4}
{"ion_formed": "CC([O-])C(=O)OCCO", "atom": "O", "deprotonation_enthalpy_kcal_per_mol": 364.1}

CC(O)C(=O)OCCc1ccccc1

{"ion_formed": "C[C-](O)C(=O)OCCc1ccccc1", "atom": "C", "deprotonation_enthalpy_kcal_per_mol": 366.2}
{"ion_formed": "CC([O-])C(=O)OCCc1ccccc1", "atom": "O", "deprotonation_enthalpy_kcal_per_mol": 367.8}

CC(O)C(=O)OCO

{"ion_formed": "C[C-](O)C(=O)OCO", "atom": "C", "deprotonation_enthalpy_kcal_per_mol": 361.0}
{"ion_formed": "CC([O-])C(=O)OCO", "atom": "O", "deprotonation_enthalpy_kcal_per_mol": 367.4}

CC(O)C(=O)OCS

{"ion_formed": "CC(O)C(=O)OC[S-]", "atom": "S", "deprotonation_enthalpy_kcal_per_mol": 340.5}
{"ion_formed": "C[C-](O)C(=O)OCS", "atom": "C", "deprotonation_enthalpy_kcal_per_mol": 363.0}
{"ion_formed": "CC([O-])C(=O)OCS", "atom": "O", "deprotonation_enthalpy_kcal_per_mol": 363.8}

CC(O)C(=O)OCS(C)(=O)=O

{"ion_formed": "CC([O-])C(=O)OCS(C)(=O)=O", "atom": "O", "deprotonation_enthalpy_kcal_per_mol": 350.6}
{"ion_formed": "C[C-](O)C(=O)OCS(C)(=O)=O", "atom": "C", "deprotonation_enthalpy_kcal_per_mol": 351.1}
{"ion_formed": "[CH2-]S(=O)(=O)COC(=O)C(C)O", "atom": "C", "deprotonation_enthalpy_kcal_per_mol": 355.4}
{"ion_formed": "CC(O)C(=O)O[CH-]S(C)(=O)=O", "atom": "C", "deprotonation_enthalpy_kcal_per_mol": 357.3}

CC(O)C(=O)OC[N+](=O)[O-]

{"ion_formed": "CC(O)C(=O)O[CH-][N+](=O)[O-]", "atom": "C", "deprotonation_enthalpy_kcal_per_mol": 347.2}
{"ion_formed": "C[C-](O)C(=O)OC[N+](=O)[O-]", "atom": "C", "deprotonation_enthalpy_kcal_per_mol": 354.7}
{"ion_formed": "CC([O-])C(=O)OC[N+](=O)[O-]", "atom": "O", "deprotonation_enthalpy_kcal_per_mol": 355.6}

CCC(O)C(=O)OCBr

{"ion_formed": "CC[C-](O)C(=O)OCBr", "atom": "C", "deprotonation_enthalpy_kcal_per_mol": 356.1}
{"ion_formed": "CCC([O-])C(=O)OCBr", "atom": "O", "deprotonation_enthalpy_kcal_per_mol": 358.3}

CCC(O)C(=O)OCC#N

{"ion_formed": "CC[C-](O)C(=O)OCC#N", "atom": "C", "deprotonation_enthalpy_kcal_per_mol": 356.9}
{"ion_formed": "CCC(O)C(=O)O[CH-]C#N", "atom": "C", "deprotonation_enthalpy_kcal_per_mol": 357.8}
{"ion_formed": "CCC([O-])C(=O)OCC#N", "atom": "O", "deprotonation_enthalpy_kcal_per_mol": 359.5}